# Calculated vibrations of CP(C)[C@H]1CCN[C@@]2(CCN)CCO[C@H]12, C11H23N2OP (isolated molecules, harmonic)

Harmonic vibrations (cm^-1): 55, 56, 71, 118, 123, 146, 172, 194, 202, 212, 235, 240, 261, 275, 297, 313, 327, 359, 399, 431, 453, 490, 522, 567, 622, 688, 704, 727, 732, 781, 818, 822, 832, 865, 871, 890, 894, 901, 914, 927, 954, 971, 978, 1007, 1021, 1030, 1066, 1084, 1089, 1126, 1141, 1159, 1174, 1191, 1204, 1218, 1236, 1250, 1262, 1281, 1291, 1314, 1321, 1329, 1332, 1364, 1368, 1380, 1389, 1389, 1398, 1410, 1432, 1465, 1470, 1476, 1480, 1484, 1486, 1494, 1496, 1508, 1511, 1533, 1672, 2908, 3012, 3019, 3024, 3027, 3040, 3044, 3046, 3050, 3056, 3080, 3082, 3088, 3096, 3097, 3107, 3108, 3129, 3134, 3149, 3488, 3491, 3576
Zero-point energy: 895 kJ/mol
Entropy at 298.15 K (vibrations below 60 cm^-1 counted as 60): 530.7 J/(mol K)
Rotational constants (GHz): 0.852, 0.375, 0.314